Calculated positions (Å), displacements from the relaxed shape (Å), forces (eV/Å, ±0.009) and work on the way back, half of force times distance (eV), distorted molecules. Atoms in the order of the SMILES, hydrogens last

C[Si](C)(C)CC(=O)C[C@@H](O)C(=O)O

{"atoms": ["C", "Si", "C", "C", "C", "C", "O", "C", "C", "O", "C", "O", "O", "H", "H", "H", "H", "H", "H", "H", "H", "H", "H", "H", "H", "H", "H", "H", "H"],
 "positions": [[2.08, -0.05, 0.39], [1.16, -1.56, 0.93], [1.68, -2.09, 2.63], [1.6, -2.61, -0.42], [-0.76, -1.02, 1.11], [-1.35, -0.2, -0.14], [-1.38, -0.91, -1.22], [-1.28, 1.14, -0.25], [-1.27, 1.86, -1.59], [-2.57, 1.39, -2.06], [-1.59, 3.43, -1.49], [-0.48, 4.03, -0.94], [-2.51, 3.95, -2.03], [3.09, -0.1, 0.58], [2.01, 0.89, 1.34], [1.69, 0.66, -0.57], [1.58, -1.46, 3.3], [0.99, -3.04, 2.88], [2.72, -2.41, 2.46], [1.1, -2.36, -1.35], [2.31, -2.7, -0.72], [1.11, -3.48, -0.27], [-0.94, -0.54, 1.85], [-1.28, -2.03, 0.93], [-2.06, 1.46, 0.58], [-0.47, 1.54, 0.36], [-0.43, 1.61, -2.12], [-2.47, 0.56, -2.15], [-2.9, 3.21, -2.37]],
 "displacements": [[-0.04, -0.23, -0.15], [-0.01, -0.18, 0.02], [0.0, -0.01, 0.07], [0.19, 0.01, 0.04], [-0.07, -0.03, 0.08], [-0.19, 0.08, 0.05], [0.08, -0.02, 0.0], [-0.04, -0.09, -0.11], [0.09, 0.02, -0.07], [-0.03, -0.04, 0.13], [-0.23, 0.07, -0.07], [0.02, 0.07, -0.1], [-0.12, -0.01, 0.0], [-0.1, -0.07, 0.07], [0.05, -0.05, 0.03], [-0.15, 0.05, -0.15], [0.05, -0.1, -0.06], [-0.12, -0.06, 0.08], [-0.02, -0.06, -0.09], [0.08, -0.11, 0.05], [-0.16, 0.15, -0.12], [0.21, 0.08, -0.03], [-0.08, -0.16, -0.07], [-0.07, -0.09, -0.19], [0.05, -0.03, 0.12], [-0.1, -0.09, -0.02], [0.04, 0.04, -0.01], [0.02, 0.09, 0.08], [0.04, -0.05, 0.04]],
 "forces": [[-3.36, 5.89, 1.54], [-1.34, 3.51, 0.31], [-0.25, -8.64, -6.82], [-23.94, 3.67, 7.37], [1.03, -6.01, -11.55], [4.06, -8.77, -3.19], [-1.05, 1.79, 2.54], [-0.16, 6.84, 3.66], [-6.2, 0.93, 3.1], [-0.51, 10.03, -0.81], [15.89, -1.97, 6.58], [-6.18, -2.14, -2.39], [-4.1, 5.32, -1.65], [2.71, -0.45, -0.88], [-0.48, -2.4, -2.38], [1.51, -2.38, 2.45], [-0.81, 6.3, 6.59], [1.68, 1.87, -0.36], [-0.32, -0.08, 0.61], [-0.88, 1.05, -0.07], [25.39, -3.24, -8.8], [-1.17, -3.89, 0.64], [-2.15, 5.02, 9.65], [0.33, 1.32, 1.08], [0.42, 0.31, -1.93], [0.84, -0.31, 0.08], [1.63, -0.28, -1.74], [0.74, -10.22, -1.37], [-3.31, -3.06, -2.26]],
 "work": [[0.73], [0.31], [0.2], [2.11], [0.41], [0.82], [0.06], [0.51], [0.38], [0.25], [2.13], [0.02], [-0.22], [0.15], [-0.01], [0.36], [0.53], [0.17], [0.02], [0.09], [1.75], [0.29], [0.65], [0.17], [0.11], [0.03], [-0.04], [0.51], [0.03]]}

Sum of the work: 12.50 eV. Energy above the relaxed shape: 11.58 eV

C#C/C=C\C=C\c1ccco1

{"atoms": ["C", "C", "C", "C", "C", "C", "C", "C", "C", "C", "O", "H", "H", "H", "H", "H", "H", "H", "H"],
 "positions": [[3.32, -1.61, -2.14], [2.75, -2.08, -1.19], [2.09, -2.65, -0.06], [1.03, -2.08, 0.56], [0.44, -0.82, 0.19], [-0.61, -0.3, 0.85], [-1.25, 0.94, 0.54], [-2.31, 1.59, 1.11], [-2.49, 2.8, 0.37], [-1.53, 2.8, -0.59], [-0.77, 1.68, -0.5], [3.93, -1.11, -3.14], [2.46, -3.6, 0.29], [0.6, -2.6, 1.41], [0.87, -0.29, -0.65], [-1.04, -0.84, 1.69], [-2.88, 1.24, 1.95], [-3.23, 3.56, 0.53], [-1.27, 3.48, -1.37]],
 "displacements": [[0.0, 0.0, 0.0], [0.0, 0.0, 0.0], [0.0, 0.0, 0.0], [0.0, 0.0, 0.0], [0.0, 0.0, 0.0], [0.0, 0.0, 0.0], [0.0, 0.0, 0.0], [0.0, 0.0, 0.0], [0.0, 0.0, 0.0], [0.0, 0.0, 0.0], [0.0, 0.0, 0.0], [0.1, 0.09, -0.17], [0.0, 0.0, 0.0], [0.0, 0.0, 0.0], [0.0, 0.0, 0.0], [0.0, 0.0, 0.0], [0.0, 0.0, 0.0], [0.0, 0.0, 0.0], [0.0, 0.0, 0.0]],
 "forces": [[2.34, 1.94, -3.89], [-0.06, -0.06, 0.11], [-0.04, 0.02, 0.02], [0.03, -0.02, 0.0], [0.05, -0.02, -0.04], [-0.04, 0.02, 0.03], [0.01, -0.03, 0.0], [-0.04, 0.02, 0.03], [0.02, -0.02, -0.01], [0.0, 0.01, 0.0], [0.01, 0.01, -0.01], [-2.27, -1.88, 3.77], [0.0, 0.0, 0.0], [0.0, 0.0, -0.01], [-0.01, -0.01, 0.01], [0.0, 0.0, -0.01], [0.01, 0.01, -0.02], [-0.01, 0.0, 0.0], [0.0, 0.0, 0.0]],
 "work": [[0.0], [0.0], [0.0], [0.0], [0.0], [0.0], [0.0], [0.0], [0.0], [0.0], [0.0], [0.52], [0.0], [0.0], [0.0], [0.0], [0.0], [0.0], [0.0]]}

Sum of the work: 0.52 eV. Energy above the relaxed shape: 0.62 eV

Cc1ccc([C@H]2CC[C@@H]([N+](=O)[O-])CC2)cc1

{"atoms": ["C", "C", "C", "C", "C", "C", "C", "C", "C", "N", "O", "O", "C", "C", "C", "C", "H", "H", "H", "H", "H", "H", "H", "H", "H", "H", "H", "H", "H", "H", "H", "H", "H"],
 "positions": [[-0.36, -4.84, 1.66], [-0.07, -3.52, 1.25], [1.24, -3.07, 0.78], [1.44, -1.7, 0.29], [0.32, -0.87, 0.34], [0.56, 0.57, -0.32], [-0.07, 0.78, -1.6], [0.04, 2.24, -2.19], [-0.23, 3.15, -0.97], [-1.45, 3.52, -0.76], [-1.89, 4.19, 0.35], [-2.51, 2.96, -1.4], [0.81, 2.91, 0.25], [0.36, 1.64, 0.81], [-0.85, -1.31, 0.57], [-1.13, -2.73, 1.1], [0.51, -5.4, 1.95], [-0.73, -5.53, 0.84], [-0.98, -4.83, 2.46], [2.04, -3.7, 0.8], [2.57, -1.51, 0.12], [1.7, 0.56, -0.39], [0.07, 0.07, -2.36], [-1.31, 0.78, -1.38], [-0.51, 2.46, -3.04], [1.17, 2.29, -2.32], [0.13, 4.17, -1.45], [1.75, 3.02, 0.01], [0.5, 3.78, 0.96], [0.94, 1.37, 1.77], [-0.64, 1.46, 1.1], [-1.66, -0.56, 0.52], [-2.13, -2.85, 1.32]],
 "displacements": [[-0.02, 0.03, 0.01], [0.01, -0.04, 0.1], [0.04, 0.01, 0.01], [0.01, 0.09, 0.01], [-0.08, 0.0, 0.16], [-0.1, 0.04, 0.01], [0.07, -0.05, 0.0], [-0.09, 0.0, -0.07], [-0.16, -0.16, 0.08], [0.09, 0.03, -0.04], [-0.09, 0.01, 0.1], [-0.14, -0.01, 0.05], [0.12, -0.08, 0.02], [-0.01, 0.05, 0.08], [0.03, -0.04, 0.0], [-0.02, -0.18, 0.05], [-0.06, -0.07, -0.07], [-0.01, -0.03, 0.0], [0.1, 0.04, 0.01], [0.02, 0.08, -0.04], [0.14, 0.0, 0.13], [-0.02, -0.03, 0.19], [-0.04, -0.04, 0.02], [-0.1, 0.06, 0.01], [-0.02, 0.0, -0.06], [0.0, -0.03, 0.11], [-0.09, -0.12, -0.02], [-0.01, -0.03, 0.03], [0.02, 0.04, -0.02], [-0.02, -0.01, 0.14], [0.04, -0.07, 0.07], [0.05, 0.01, 0.02], [-0.02, -0.01, -0.03]],
 "forces": [[1.82, -3.95, -1.87], [2.36, 1.42, -2.08], [-2.99, 3.89, -0.38], [1.93, -4.74, 2.27], [5.63, 3.92, -4.02], [3.98, -1.93, 3.72], [-6.31, 2.44, -0.52], [3.43, -2.23, 3.86], [9.58, 2.29, -3.83], [-14.64, 0.3, 5.3], [3.24, -1.64, -3.82], [4.53, 1.65, 0.78], [-9.12, 3.16, 1.98], [1.6, -2.84, 0.76], [-6.53, -3.77, 2.92], [1.59, 6.7, -2.24], [0.73, -0.15, 0.46], [-0.19, 0.99, 0.7], [-2.21, -0.31, 2.23], [1.97, -1.73, 0.15], [-2.38, 0.45, -0.12], [-1.23, 0.09, -0.56], [0.52, -1.22, -0.69], [2.9, -0.58, -0.57], [-1.03, 0.2, -1.48], [-1.39, 0.69, -0.44], [0.04, -1.19, 0.91], [4.88, 0.17, -1.77], [0.82, -1.31, -0.95], [-0.47, 0.02, -1.6], [-1.25, 1.19, 0.28], [0.06, -0.87, -0.03], [-1.85, -1.11, 0.66]],
 "work": [[0.09], [0.12], [0.04], [0.19], [0.55], [0.22], [0.28], [0.29], [1.1], [0.76], [0.35], [0.31], [0.65], [0.05], [0.02], [0.67], [0.03], [0.01], [0.11], [0.05], [0.17], [0.04], [-0.01], [0.17], [-0.05], [0.03], [-0.06], [0.05], [0.01], [0.11], [0.06], [0.0], [-0.01]]}

Sum of the work: 6.41 eV. Energy above the relaxed shape: 6.59 eV